Calculated electron affinities of radicals (gas phase, 298.15 K, ±2 kJ/mol)

{"radical": "[CH2]C(=O)OC(C=C)CF", "anion": "C=CC(CF)OC([CH2-])=O", "electron_affinity_kj_per_mol": 194.9}
{"radical": "CC#CC1CCC1C[NH]", "anion": "CC#CC1CCC1C[NH-]", "electron_affinity_kj_per_mol": 86.6}
{"radical": "C[CH]C(=O)N=[N+]=[N-]", "anion": "C[CH-]C(=O)N=[N+]=[N-]", "electron_affinity_kj_per_mol": 202.6}
{"radical": "C=C[N]C(=S)NC(C)C", "anion": "C=C[N-]C(=S)NC(C)C", "electron_affinity_kj_per_mol": 256.2}
{"radical": "C=CNC(=S)[N]C(C)C", "anion": "C=CNC(=S)[N-]C(C)C", "electron_affinity_kj_per_mol": 298.5}